Electron affinities of radicals, calculated (isolated molecules, 298.15 K, machine-learned potential, ±0.4 kcal/mol)

| radical | anion | electron affinity (kcal/mol) |
| --- | --- | --- |
| [NH]C1=NOCC1 | [NH-]C1=NOCC1 | 38.8 |
| CP(C)C1=NN=C[N]1 | CP(C)c1nnc[n-]1 | 82.3 |
| [CH2]S(=O)[SiH2]C | [CH2-]S(=O)[SiH2]C | 43.2 |
| CSC1CC([NH])CO1 | CSC1CC([NH-])CO1 | 27.3 |